## Dissociation curves of C=C/C=N/CF and chloromethane, CCl, C···Cl (calculated, gas phase, molecules kept rigid in the shapes that they have in contact, zero with the same shapes far apart, ±0.4 kJ/mol)

{"distance_angstrom": 3.45, "interaction_energy_kj_per_mol": -8}
{"distance_angstrom": 3.65, "interaction_energy_kj_per_mol": -12}
{"distance_angstrom": 3.85, "interaction_energy_kj_per_mol": -13}
{"distance_angstrom": 4.05, "interaction_energy_kj_per_mol": -13}
{"distance_angstrom": 4.25, "interaction_energy_kj_per_mol": -11}
{"distance_angstrom": 4.55, "interaction_energy_kj_per_mol": -9}
{"distance_angstrom": 4.85, "interaction_energy_kj_per_mol": -7}
{"distance_angstrom": 5.35, "interaction_energy_kj_per_mol": -4}
{"distance_angstrom": 5.85, "interaction_energy_kj_per_mol": -3}
{"distance_angstrom": 6.85, "interaction_energy_kj_per_mol": -1}
{"distance_angstrom": 7.85, "interaction_energy_kj_per_mol": -1}
{"distance_angstrom": 9.85, "interaction_energy_kj_per_mol": 0}